Electron affinities of radicals, calculated (isolated molecules, 298.15 K, from a machine-learned potential, ±2 kJ/mol):

radical,anion,electron affinity (kJ/mol)
[C]#CCC[SiH2]c1ccc(F)cc1,[C-]#CCC[SiH2]c1ccc(F)cc1,318
[C]#CC[SiH2]C,[C-]#CC[SiH2]C,282